Geometry, calculated (gas phase, Å, at the energy minimum)

25
C8H13NO3
H -0.204 -1.506 2.921
C -0.327 -0.103 -1.441
H 1.819 -1.163 3.797
H 2.901 0.104 3.328
C 0.253 1.130 -2.055
H 0.238 -1.488 -2.975
H 0.371 -0.530 -0.713
H -0.330 1.581 -2.851
O 1.389 1.100 1.639
H -1.331 -0.705 -3.230
H 1.966 1.265 -0.838
C -0.670 -1.152 -2.479
C 1.126 0.132 2.333
H 1.779 2.580 -2.127
O -1.567 0.199 -0.788
C -0.146 -0.637 2.276
H -2.288 1.298 0.745
C -1.374 0.753 0.511
H -2.042 -1.044 1.554
N 2.012 -0.352 3.245
H -1.971 -1.940 -1.326
H -0.532 1.441 0.521
O -1.270 -2.285 -1.886
C -1.200 -0.363 1.498
C 1.398 1.684 -1.658

Structure: C=C[C@H](CO)OC/C=C\C(N)=O

29
C9H17NO2
H -2.215 0.816 2.508
H 2.234 1.393 0.202
H 1.175 -1.091 -1.086
H -0.335 1.490 3.793
C 1.615 0.721 2.097
H -0.536 -2.436 1.641
C -0.132 -1.531 1.190
H 0.368 -0.286 -4.411
H -1.856 -0.844 -3.891
C 0.141 0.757 1.840
H -1.777 -1.291 -0.264
O -0.467 -0.499 2.123
H -2.218 -1.723 -2.402
H -0.050 1.033 0.798
C 0.099 -1.111 -1.233
N -0.279 -0.980 -2.555
C 0.547 -0.096 -3.354
O -1.957 1.742 2.525
H 3.585 1.059 1.420
C 2.529 1.073 1.194
H 1.918 0.390 3.085
C -0.699 -1.300 -0.169
H 0.341 0.962 -3.151
C -0.564 1.744 2.752
H -2.124 0.048 -2.378
H 1.597 -0.290 -3.142
H -0.202 2.750 2.554
H 0.956 -1.638 1.130
C -1.694 -0.863 -2.816

Structure: C=C[C@H](CO)OC/C=C/N(C)C

29
C9H17NO2
C -0.331 -0.548 -1.615
H -1.318 2.834 -3.652
H -0.570 3.848 -2.404
H -2.110 1.248 -0.406
H 2.677 -2.600 1.556
H -2.844 1.961 -1.851
O 0.706 -1.473 0.281
H -0.441 0.456 -3.450
C -0.496 0.545 -2.368
H -1.994 2.987 -0.676
C 1.334 -0.406 2.358
H 1.720 -3.066 2.973
C -1.987 2.014 -1.165
C 0.779 -1.626 1.692
H -1.255 -0.855 0.307
C 1.668 -2.836 1.911
O 1.153 -3.975 1.257
H 0.963 -3.697 0.357
H -0.223 -1.843 2.086
C 0.723 0.233 3.354
H -0.239 -0.101 3.722
H -0.061 0.455 0.243
H -0.189 -1.500 -2.107
C -0.292 -0.548 -0.127
C -0.540 2.868 -2.876
H 1.166 1.095 3.830
N -0.723 1.840 -1.867
H 0.432 2.747 -3.349
H 2.293 -0.059 1.988

Structure: C=C[C@H](CO)OC/C=C\N(C)C

22
C7H12O3
H 0.122 -2.346 0.421
H -2.439 1.254 1.936
C 0.013 -1.911 -0.565
O 0.566 0.364 0.043
H -1.405 -3.323 -1.230
H -0.846 1.203 -1.190
C -0.887 2.084 0.760
C 2.341 -0.982 -0.635
H 2.906 -0.102 -0.956
H -0.935 -2.012 -2.443
H -1.499 0.162 0.080
O 2.621 -1.298 0.713
O -2.016 3.106 2.619
C -1.784 2.093 1.745
H -0.235 2.936 0.601
C -0.822 -2.443 -1.456
H 2.650 -1.836 -1.235
C 0.862 -0.709 -0.847
H 0.702 -0.384 -1.884
C -0.734 0.911 -0.139
H -1.413 3.829 2.424
H 2.231 -0.595 1.239

Structure: C=C[C@H](CO)OC/C=C/O